**Computed enthalpies of isomers (isolated molecules, 298.15 K)**

C14H13NO2S (±0.3 kcal/mol):

isomer	enthalpy above the lowest of these (kcal/mol)
CS(=O)(=O)/C(=N/c1ccccc1)c1ccccc1	0.0
CS(=O)(=O)/C(=N\c1ccccc1)c1ccccc1	3.9

C15H27NO (±0.3 kcal/mol):

isomer	enthalpy above the lowest of these (kcal/mol)
C1CC[C@@H]2CCCOC[C@@H]3CCNC[C@@]23CC1	0.0
C1CC[C@@H]2CCCOC[C@H]3CCNC[C@]23CC1	0.3
C1CC[C@@H]2CCCOC[C@H]3CCNC[C@@]23CC1	0.5
C1CC[C@@H]2CCCOC[C@@H]3CCNC[C@]23CC1	2.9

C15H12N4O3 (±0.9 kcal/mol):

isomer	enthalpy above the lowest of these (kcal/mol)
COC(=O)c1ncc(C#N)c(CC(=O)Nc2ccccc2)n1	0.0
CC(=O)c1ccc(C(=O)Nc2cccc(NO)c2C#N)cn1	31.9
O/N=C/[C@@H](Oc1ccc(O)cc1)c1cnc2ncccc2n1	56.5
NN(/C=C/c1cccc2ccc(C(=O)O)cc12)c1conn1	58.0
OCCc1cncc2ccc(C#CCOc3nnno3)cc12	98.6

C15H18FN3O2 (±0.3 kcal/mol):

isomer	enthalpy above the lowest of these (kcal/mol)
O=C(Nc1ccncc1)N[C@@H]1OC[C@@]2(F)CC[C@]23CC[C@H]13	0.0
O=C(Nc1ccncc1)N[C@@H]1OC[C@@]2(F)CC[C@]23CC[C@@H]13	10.5
O=C(Nc1ccncc1)N[C@@H]1OC[C@@]2(F)CC[C@@]23CC[C@@H]13	13.7

C14H24N2O2 (±0.3 kcal/mol):

isomer	enthalpy above the lowest of these (kcal/mol)
C[C@@H]1C[C@@H](C(=O)O[C@@H]2CCCNC2)[C@@H]2CCN[C@@H]21	0.0
C[C@@H]1C[C@@H](C(=O)O[C@H]2CCCNC2)[C@@H]2CCN[C@H]21	9.9
C[C@@H]1C[C@@H](C(=O)O[C@@H]2CCCNC2)[C@@H]2CCN[C@H]21	10.4
C[C@@H]1C[C@@H](C(=O)O[C@H]2CCCNC2)[C@H]2CCN[C@@H]21	11.8

C12H22ClNO3 (±0.3 kcal/mol):

isomer	enthalpy above the lowest of these (kcal/mol)
CCO[C@@]12CCCO[C@@H](O)C[C@H]1N(C)[C@H](Cl)C2	0.0
CCO[C@@]12CCCO[C@@H](O)C[C@H]1N(C)[C@@H](Cl)C2	1.0
CCO[C@@]12CCCO[C@@H](O)C[C@@H]1N(C)[C@H](Cl)C2	1.0
CCO[C@@]12CCCO[C@@H](O)C[C@@H]1N(C)[C@@H](Cl)C2	1.6

C6H12BBrO4S2 (±0.2 kcal/mol):

isomer	enthalpy above the lowest of these (kcal/mol)
OCC[C@@H]1S[C@@H](B(O)O)S[C@H](Br)[C@H]1O	0.0
OCC[C@@H]1S[C@H](B(O)O)S[C@@H](Br)[C@@H]1O	0.7
OCC[C@@H]1S[C@@H](B(O)O)S[C@@H](Br)[C@H]1O	1.3
OCC[C@@H]1S[C@@H](B(O)O)S[C@H](Br)[C@@H]1O	3.6

C6H9NO4 (±0.2 kcal/mol):

isomer	enthalpy above the lowest of these (kcal/mol)
COCC(=O)/C=C\C[N+](=O)[O-]	0.0
COCC(=O)/C=C/C[N+](=O)[O-]	0.6